## Enthalpies of isomers (computed, isolated molecules, 298.15 K, machine-learned potential, ±0.01 eV)

### C9H13NO3

isomer: enthalpy above the lowest of these (eV)
- COC(=O)/C(=C/NC(C)=O)C1CC1: 0.163
- COC(=O)/C(=C\NC(C)=O)C1CC1: 0.000

### C10H12N2O2

- CC(=O)NC/C(=N/O)c1ccccc1: 0.107
- CC(=O)NC/C(=N\O)c1ccccc1: 0.000

### C12H20ClN7O2S

- CC(C)(c1cc(Cl)cc2nn[nH]c12)[C@H](N)S(=O)(=O)[C@H](CN)NN: 0.022
- CC(C)(c1cc(Cl)cc2nn[nH]c12)[C@H](N)S(=O)(=O)[C@@H](CN)NN: 0.000